**Bonds broken and formed, computed (gas phase, 298.15 K, bond dissociation enthalpies in kJ/mol, from a machine-learned potential, ±2 kJ/mol)**

N=C(CC1CC1)OCc1cccs1 + chloromethane, CCl -> methane, C + N=C(CC1CC1)OCc1sccc1Cl; broken H-C in N=C(CC1CC1)OCc1cccs1 484, C-Cl in chloromethane, CCl 350; formed H-C in methane, C 438, C-Cl in N=C(CC1CC1)OCc1sccc1Cl 408; ΔH 834 - 846 = -12 kJ/mol

C=CC1CC1c1ccncc1 + chlorine, ClCl -> C=CC1CC1Cl + Clc1ccncc1; broken C-C in C=CC1CC1c1ccncc1 468, Cl-Cl in chlorine, ClCl 242; formed C-Cl in C=CC1CC1Cl 379, C-Cl in Clc1ccncc1 402; ΔH 710 - 781 = -71 kJ/mol

C#Cc1cccc(S(=O)(=O)NC)c1 + methane, C -> CNS(=O)(=O)c1cccc(C)c1 + acetylene, C#C; broken C-C in C#Cc1cccc(S(=O)(=O)NC)c1 584, C-H in methane, C 438; formed C-C in CNS(=O)(=O)c1cccc(C)c1 435, C-H in acetylene, C#C 557; ΔH 1022 - 992 = 30 kJ/mol